**Enthalpies of homolysis, calculated (gas phase, 298.15 K, from a machine-learned potential, ±0.5 kcal/mol)**

CCc1cn(C)cn1:

bond: radicals formed | enthalpy of homolysis (kcal/mol)
C-C: [CH3] + [CH2]c1cn(C)cn1 | 78.7
C-C: [CH2]C + Cn1c[c]nc1 | 108.0
C-N: CCC1=C[N]C=N1 + [CH3] | 78.2
C-H: [CH2]Cc1cn(C)cn1 + [H] | 101.9
C-H: C[CH]c1cn(C)cn1 + [H] | 88.4
C-H: CCc1[c]n(C)cn1 + [H] | 119.9
C-H: [CH2]n1cnc(CC)c1 + [H] | 94.3
C-H: CCc1cn(C)[c]n1 + [H] | 116.5

O=C(O)C1C=C1:

C-O: O=[C]C1C=C1 + [OH] | 109.1
C-C: O=[C]O + [CH]1C=C1 | 95.7
O-H: [O]C(=O)C1C=C1 + [H] | 108.9
C-H: O=C(O)[C]1C=C1 + [H] | 98.6
C-H: O=C(O)C1[C]=C1 + [H] | 111.4

C=CC(CF)OC(C)=N:

C-C: [CH]=C + CC(=N)O[CH]CF | 97.7
C-C: C=C[CH]OC(C)=N + [CH2]F | 75.0
C-F: [CH2]C(C=C)OC(C)=N + [F] | 112.8
C-O: C=C[CH]CF + CC(=N)[O] | 65.5
C-O: C=CC([O])CF + C[C]=N | 99.1
C-C: C=CC(CF)O[C]=N + [CH3] | 95.3
C-H: [CH]=CC(CF)OC(C)=N + [H] | 111.8
C-H: C=[C]C(CF)OC(C)=N + [H] | 109.3
C-H: C=C[C](CF)OC(C)=N + [H] | 85.6
C-H: C=CC([CH]F)OC(C)=N + [H] | 100.1
C-H: [CH2]C(=N)OC(C=C)CF + [H] | 96.8
N-H: C=CC(CF)OC(C)=[N] + [H] | 98.5

C=Cc1cnc(O)cn1:

C-C: [CH]=C + Oc1cn[c]cn1 | 114.7
C-O: C=Cc1cn[c]cn1 + [OH] | 114.4
C-H: [CH]=Cc1cnc(O)cn1 + [H] | 111.8
C-H: C=[C]c1cnc(O)cn1 + [H] | 106.3
C-H: C=Cc1[c]nc(O)cn1 + [H] | 108.2
O-H: C=Cc1cnc([O])cn1 + [H] | 91.3
C-H: C=Cc1cnc(O)[c]n1 + [H] | 107.4

CS(=O)(=O)C#[N+][O-]:

C-S: [CH3] + O=[S](=O)C#[N+][O-] | 74.1
C-S: C[S](=O)=O + [C]#[N+][O-] | 64.9
C-H: [CH2]S(=O)(=O)C#[N+][O-] + [H] | 104.8

CC(C=O)CCCN:

C-C: [CH3] + NCCC[CH]C=O | 77.7
C-C: C[CH]CCCN + [CH]=O | 82.2
C-C: C[CH]C=O + [CH2]CCN | 78.4
C-C: [CH2]C(C)C=O + [CH2]CN | 89.4
C-C: [CH2]CC(C)C=O + [CH2]N | 82.2
C-N: [CH2]CCC(C)C=O + [NH2] | 85.7
C-H: [CH2]C(C=O)CCCN + [H] | 101.6
C-H: C[C](C=O)CCCN + [H] | 85.5
C-H: CC([C]=O)CCCN + [H] | 89.2
C-H: CC([CH]CCN)C=O + [H] | 98.6
C-H: CC(C=O)C[CH]CN + [H] | 99.2
C-H: CC(C=O)CC[CH]N + [H] | 90.8
N-H: CC(C=O)CCC[NH] + [H] | 99.4